Bonds broken and formed (calculated, isolated molecules, 298.15 K, bond dissociation enthalpies in kJ/mol, ±2 kJ/mol)

CCC(=O)NCCO + CCl → CO + CCC(=O)NCCCl; broken O-C in CCC(=O)NCCO 406, C-Cl in CCl 350; formed O-C in CO 384, C-Cl in CCC(=O)NCCCl 362; ΔH 756 - 746 = 10 kJ/mol